Calculated forces (meV/Å, ±9) and positions (Å), distorted molecules. Atoms in the order of the SMILES, hydrogens last

## O=C(O)COC(=O)OCC1CCC1

Energy above the relaxed shape: 4953 meV

25
forces, positions
O -4362 2820 6106 1.674 1.249 1.857
C 1431 -2262 -12182 0.834 1.671 2.885
O 5919 -1570 6992 0.959 1.481 4.070
C 1050 -2647 -5401 -0.600 2.170 2.718
O 2249 2160 4482 -1.014 2.236 1.231
C -1560 8952 -7321 -1.065 1.019 0.787
O -451 -11626 7717 -1.245 0.079 1.309
O 104 583 -1641 -1.358 1.166 -0.503
C 2676 1773 -6079 -1.542 -0.039 -1.182
C 121 -1793 1466 -0.187 -0.414 -1.870
C 1340 4309 -3375 0.934 -1.106 -0.859
C -1001 5151 -1449 1.268 -2.041 -2.049
C 1929 2257 -811 -0.176 -1.815 -2.675
H -3273 457 -222 1.996 1.229 4.214
H -740 3927 1456 -0.572 3.111 3.029
H -880 -391 857 -1.231 1.463 3.173
H -1593 -1991 1814 -1.789 -0.852 -0.631
H -481 -71 2383 -2.078 0.141 -2.195
H 230 -592 737 0.142 0.429 -2.515
H -949 -1838 -709 1.676 -0.299 -0.457
H -1354 -1103 1918 0.512 -1.613 -0.076
H 1339 -5275 1311 1.502 -2.946 -1.788
H -1219 -378 456 2.110 -1.618 -2.675
H -679 -478 1835 -0.123 -1.700 -3.822
H 153 -373 -342 -0.964 -2.442 -2.266

## C=CCSSCC(F)(F)F

Energy above the relaxed shape: 4038 meV

17
forces, positions
C 3280 -17498 -2622 0.757 -1.108 2.067
C -2260 14945 2298 0.382 -0.018 2.307
C -2632 3080 5693 0.785 1.133 1.242
S 1173 -228 -182 -0.814 1.922 0.694
S 369 -368 -1097 -1.806 0.383 -0.112
C -3156 97 254 -1.164 0.285 -1.842
C -4792 -5844 3482 -0.053 -0.536 -2.207
F 510 -126 -6592 0.172 -0.622 -3.401
F 5711 1300 3786 0.982 -0.263 -1.632
F 708 2335 -323 -0.409 -1.976 -1.824
H 291 2730 -58 0.508 -2.135 2.635
H -444 2364 780 1.214 -1.671 1.162
H 283 -1266 -1810 -0.019 0.442 3.289
H -613 -3298 -1807 1.202 2.193 1.864
H 1395 -463 -1943 1.420 0.750 0.536
H -81 2347 -6 -0.843 1.175 -2.283
H 257 -107 148 -2.036 -0.023 -2.433

## C=C([C@@H]1CO1)C(C)(C)C

Energy above the relaxed shape: 517 meV

23
forces, positions
C 233 1897 336 -1.275 -0.699 -1.464
C -569 -2237 -560 -0.519 0.079 -0.642
C -1535 932 436 -0.894 1.453 -0.350
C 1910 354 -1594 -2.156 1.787 0.414
O 68 63 277 -2.053 1.965 -1.010
C 313 -1146 1507 0.676 -0.449 0.098
C 343 1739 -1841 0.881 -2.004 -0.080
C -2078 -2682 -1570 0.535 -0.205 1.638
C 1628 -283 -2326 1.920 0.279 -0.345
H 165 -330 65 -1.073 -1.720 -1.700
H 14 -360 94 -2.082 -0.184 -1.982
H 215 231 -20 -0.098 2.170 -0.260
H -118 388 362 -2.180 2.702 0.963
H -855 -1013 462 -2.762 0.988 0.704
H -314 -233 191 0.010 -2.554 0.226
H 50 -119 61 1.759 -2.306 0.480
H -115 -171 1206 1.063 -2.171 -1.184
H -341 2552 654 0.431 0.796 1.821
H 874 -514 656 1.401 -0.566 2.121
H 1249 705 -196 -0.397 -0.756 1.995
H -117 -525 -18 1.913 1.371 -0.182
H -384 497 1779 2.095 0.092 -1.483
H -637 254 37 2.843 -0.132 0.119